**Vibrations, computed (gas phase, harmonic)**

C/C(=C/C=O)CCO, C6H10O2

Harmonic vibrations (cm^-1): 92, 118, 162, 173, 204, 241, 260, 370, 390, 447, 531, 602, 727, 794, 842, 884, 954, 1007, 1017, 1044, 1064, 1104, 1119, 1171, 1258, 1281, 1348, 1380, 1403, 1415, 1438, 1459, 1482, 1490, 1498, 1529, 1669, 1734, 2958, 3009, 3032, 3041, 3069, 3094, 3114, 3137, 3161, 3732
Zero-point energy: 401.0 kJ/mol
Entropy at 298.15 K (vibrations below 60 cm^-1 counted as 60): 382.3 J/(mol K)
Rotational constants (GHz): 2.268, 2.001, 1.242

C/C(=C\C=O)CF, C5H7FO

Harmonic vibrations (cm^-1): 72, 106, 143, 168, 214, 294, 394, 437, 517, 577, 864, 877, 981, 1006, 1009, 1092, 1110, 1148, 1226, 1285, 1325, 1415, 1435, 1445, 1493, 1494, 1500, 1705, 1740, 2964, 3035, 3042, 3080, 3096, 3169, 3204
Zero-point energy: 291.1 kJ/mol
Entropy at 298.15 K (vibrations below 60 cm^-1 counted as 60): 368.1 J/(mol K)
Rotational constants (GHz): 4.146, 1.560, 1.150